Bonds broken and formed, computed (isolated molecules, 298.15 K, bond dissociation enthalpies in kcal/mol, machine-learned potential, ±0.4 kcal/mol)

CCCCCCCBr + S (hydrogen sulfide) → CCCCCCCS + Br (hydrogen bromide): ΔH 0.6 kcal/mol
  broken: C-Br in CCCCCCCBr 71.6, S-H in S (hydrogen sulfide) 90.9
  formed: C-S in CCCCCCCS 74.7, Br-H in Br (hydrogen bromide) 87.2

CC(Cl)CN + C (methane) → CC(C)(Cl)CN + [H][H] (hydrogen): ΔH 9.2 kcal/mol
  broken: C-H in CC(Cl)CN 97.1, C-H in C (methane) 104.7
  formed: C-C in CC(C)(Cl)CN 88.5, H-H in [H][H] (hydrogen) 104.1